# Computed bond dissociation enthalpy by substituent (gas phase, 298.15 K, ±0.5 kcal/mol)

| substituent | molecule | product | bond dissociation enthalpy (kcal/mol) |
| --- | --- | --- | --- |
| trimethylsilyl | C[Si](C)(C)c1ccc(F)o1 | C[Si](C)(C)c1c[c]c(F)o1 + [H] | 121.5 |
| methoxy | COc1ccc(F)o1 | COc1c[c]c(F)o1 + [H] | 121.6 |
| isopropyl | CC(C)c1ccc(F)o1 | CC(C)c1c[c]c(F)o1 + [H] | 121.7 |
| aminomethyl | NCc1ccc(F)o1 | NCc1c[c]c(F)o1 + [H] | 121.7 |
| acetamido | CC(=O)Nc1ccc(F)o1 | CC(=O)Nc1c[c]c(F)o1 + [H] | 121.8 |
| mercapto | Fc1ccc(S)o1 | Fc1[c]cc(S)o1 + [H] | 121.8 |
| vinyl | C=Cc1ccc(F)o1 | C=Cc1c[c]c(F)o1 + [H] | 121.9 |
| H | 2-fluorofuran (Fc1ccco1) | Fc1[c]cco1 + [H] | 122.0 |
| phenyl | Fc1ccc(-c2ccccc2)o1 | Fc1[c]cc(-c2ccccc2)o1 + [H] | 122.0 |
| carboxymethyl | O=C(O)Cc1ccc(F)o1 | O=C(O)Cc1c[c]c(F)o1 + [H] | 122.0 |
| chloro | Fc1ccc(Cl)o1 | Fc1[c]cc(Cl)o1 + [H] | 122.0 |
| cyano | N#Cc1ccc(F)o1 | N#Cc1c[c]c(F)o1 + [H] | 122.7 |
| difluoromethyl | Fc1ccc(C(F)F)o1 | Fc1[c]cc(C(F)F)o1 + [H] | 122.8 |